Conformers (calculated, gas phase, atoms numbered as in the SMILES, hydrogens last, ±0.4 kJ/mol)

CO[C@@H]1NC[C@@H](S(=O)(=O)c2onnc2OC(C)C)[C@@H]2OCC[C@@H]21

conformer  shape                                                                                                                                                                                                        relative energy (kJ/mol)
1          C1-O2-C3-N4 -68°; C5-C6-S7-O8 -64°; C6-S7-C10-O11 73°; N13-C14-O15-C16 -14°; C14-O15-C16-C17 166°; O2 on C3 equatorial; S7 on C6 equatorial; O20 on C19 equatorial; C22 on C23 axial                         0.00
2          C1-O2-C3-N4 -69°; C5-C6-S7-O8 -62°; C6-S7-C10-O11 65°; N13-C14-O15-C16 8°; C14-O15-C16-C17 76°; O2 on C3 equatorial; S7 on C6 equatorial; O20 on C19 equatorial; C22 on C23 axial                            1.64
3          C1-O2-C3-N4 -69°; C5-C6-S7-O8 -56°; C6-S7-C10-O11 57°; N13-C14-O15-C16 -104°; C14-O15-C16-C17 71°; O2 on C3 equatorial; S7 on C6 equatorial; O20 on C19 equatorial; C22 on C23 axial                         2.64
4          C1-O2-C3-N4 -65°; C5-C6-S7-O8 76°; C6-S7-C10-O11 -120°; N13-C14-O15-C16 -8°; C14-O15-C16-C17 162°; O2 on C3 axial; S7 on C6 axial; O20 on C19 axial; C22 on C23 equatorial                                   3.05
5          C1-O2-C3-N4 -65°; C5-C6-S7-O8 -178°; C6-S7-C10-O11 114°; N13-C14-O15-C16 -9°; C14-O15-C16-C17 163°; O2 on C3 axial; S7 on C6 axial; O20 on C19 axial; C22 on C23 equatorial; hydrogen bond N4-H···O9 2.28 Å  4.12

CO[C@@H]1NC[C@@H](S(=O)(=O)c2onnc2OC(C)C)[C@@H]2OCC[C@H]21

conformer  shape                                                                                                                                                                                      relative energy (kJ/mol)
1          C1-O2-C3-N4 -65°; C5-C6-S7-O8 60°; C6-S7-C10-O11 91°; N13-C14-O15-C16 8°; C14-O15-C16-C17 -162°                                                                                            0.00
2          C1-O2-C3-N4 -66°; C5-C6-S7-O8 57°; C6-S7-C10-O11 -94°; N13-C14-O15-C16 -10°; C14-O15-C16-C17 163°                                                                                          0.81
3          C1-O2-C3-N4 -71°; C5-C6-S7-O8 -161°; C6-S7-C10-O11 -67°; N13-C14-O15-C16 25°; C14-O15-C16-C17 70°; O2 on C3 equatorial; S7 on C6 equatorial; O20 on C19 equatorial; C22 on C23 equatorial  9.47
4          C1-O2-C3-N4 -66°; C5-C6-S7-O8 178°; C6-S7-C10-O11 -88°; N13-C14-O15-C16 -14°; C14-O15-C16-C17 -74°                                                                                         10.82
5          C1-O2-C3-N4 -70°; C5-C6-S7-O8 -174°; C6-S7-C10-O11 91°; N13-C14-O15-C16 23°; C14-O15-C16-C17 69°; O2 on C3 equatorial; S7 on C6 equatorial; O20 on C19 equatorial; C22 on C23 equatorial   12.05

CO[C@@H]1NC[C@@H](S(=O)(=O)c2onnc2OC(C)C)[C@H]2OCC[C@@H]21

conformer  shape                                                                                                                                                                              relative energy (kJ/mol)
1          C1-O2-C3-N4 -66°; C5-C6-S7-O8 57°; C6-S7-C10-O11 -103°; N13-C14-O15-C16 17°; C14-O15-C16-C17 -165°; O2 on C3 axial; S7 on C6 axial; O20 on C19 equatorial; C22 on C23 equatorial   0.00
2          C1-O2-C3-N4 -66°; C5-C6-S7-O8 54°; C6-S7-C10-O11 74°; N13-C14-O15-C16 9°; C14-O15-C16-C17 -83°; O2 on C3 axial; S7 on C6 axial; O20 on C19 equatorial; C22 on C23 equatorial       2.62
3          C1-O2-C3-N4 -67°; C5-C6-S7-O8 -56°; C6-S7-C10-O11 -121°; N13-C14-O15-C16 25°; C14-O15-C16-C17 71°; O2 on C3 axial; S7 on C6 axial; O20 on C19 equatorial; C22 on C23 equatorial    7.95
4          C1-O2-C3-N4 -66°; C5-C6-S7-O8 -173°; C6-S7-C10-O11 103°; N13-C14-O15-C16 27°; C14-O15-C16-C17 -170°; O2 on C3 axial; S7 on C6 axial; O20 on C19 equatorial; C22 on C23 equatorial  15.92
5          C1-O2-C3-N4 -65°; C5-C6-S7-O8 -28°; C6-S7-C10-O11 94°; N13-C14-O15-C16 28°; C14-O15-C16-C17 -170°; O2 on C3 axial; S7 on C6 axial; O20 on C19 equatorial; C22 on C23 equatorial    18.51